Bond dissociation enthalpies of CC(C)CN(C=O)C[Si](C)(C)C, computed (gas phase, 298.15 K, from a machine-learned potential, ±0.5 kcal/mol):

bond: radicals formed; bond dissociation enthalpy (kcal/mol)
C-C: isopropyl radical (C[CH]C) + [CH2]N(C=O)C[Si](C)(C)C; 80.7
C-Si: [CH2]N(C=O)CC(C)C + C[Si](C)C; 81.2
C-H: CC(C)CN([CH][Si](C)(C)C)C=O + hydrogen atom ([H]); 86.7
C-N: [CH2]C(C)C + C[Si](C)(C)C[N]C=O; 87.1
C-C: methyl radical ([CH3]) + C[CH]CN(C=O)C[Si](C)(C)C; 88.4
C-N: CC(C)C[N]C=O + [CH2][Si](C)(C)C; 89.0
C-N: CC(C)C[N]C[Si](C)(C)C + formyl radical ([CH]=O); 90.0
C-Si: CC(C)CN(C=O)C[Si](C)C + methyl radical ([CH3]); 92.2
C-H: CC(C)[CH]N(C=O)C[Si](C)(C)C + hydrogen atom ([H]); 92.8
C-H: CC(C)CN([C]=O)C[Si](C)(C)C + hydrogen atom ([H]); 94.1
C-H: C[C](C)CN(C=O)C[Si](C)(C)C + hydrogen atom ([H]); 96.4
C-H: [CH2][Si](C)(C)CN(C=O)CC(C)C + hydrogen atom ([H]); 101.1
C-H: [CH2]C(C)CN(C=O)C[Si](C)(C)C + hydrogen atom ([H]); 101.5